Electron affinities of radicals, computed (isolated molecules, 298.15 K, machine-learned potential, ±0.6 kcal/mol):

| radical | anion | electron affinity (kcal/mol) |
| --- | --- | --- |
| CCN(c1cn(CN)c(C(F)(F)F)c1Br)C([NH])c1nnns1 | CCN(c1cn(CN)c(C(F)(F)F)c1Br)C([NH-])c1nnns1 | 56.8 |
| CCN1CCC(C([N]C)NC(=O)OC)SC1CCO | CCN1CCC(C([N-]C)NC(=O)OC)SC1CCO | 40.8 |
| CCN1CCC(C([N]C(=O)OC)NC)SC1CCO | CCN1CCC(C([N-]C(=O)OC)NC)SC1CCO | 72.5 |
| CCN1CCC(C(NC)NC(=O)OC)SC1CC[O] | CCN1CCC(C(NC)NC(=O)OC)SC1CC[O-] | 50.4 |
| CCN1CCC[N]C1 | CCN1CCC[N-]C1 | 23.3 |
| CCNC1CC(Cl)C(C([NH])=O)C1 | CCNC1CC(Cl)C(C([NH-])=O)C1 | 72.6 |
| CC[N]Cc1cocn1 | CC[N-]Cc1cocn1 | 27.5 |
| CC[N]Nc1cccc(C(F)(F)C(F)F)c1 | CC[N-]Nc1cccc(C(F)(F)C(F)F)c1 | 21.8 |
| CCN[N]c1cccc(C(F)(F)C(F)F)c1 | CCN[N-]c1cccc(C(F)(F)C(F)F)c1 | 36.2 |
| CC[N]Nc1ccsn1 | CC[N-]Nc1ccsn1 | 17.5 |
| CCN[N]c1ccsn1 | CCN[N-]c1ccsn1 | 29.6 |